Conformers, calculated (isolated molecules, atoms numbered as in the SMILES, hydrogens last, ±0.1 kcal/mol)

C[C@@H]1C[C@@]2(CCO)CC[C@@H](/C=N/O)C[C@H]2CO1

conformer: shape | relative energy (kcal/mol)
1: C3-C4-C5-C6 -67°; C4-C5-C6-O7 67°; C5-C6-O7-H28 -82°; C9-C10-C11-N12 2°; C11-N12-O13-H35 179°; hydrogen bond O7-H···O17 1.88 Å | 0.00
2: C3-C4-C5-C6 -39°; C4-C5-C6-O7 -78°; C5-C6-O7-H28 84°; C9-C10-C11-N12 4°; C11-N12-O13-H35 179°; hydrogen bond O7-H···O17 1.87 Å | 0.67
3: C3-C4-C5-C6 -160°; C4-C5-C6-O7 -61°; C5-C6-O7-H28 -175°; C9-C10-C11-N12 120°; C11-N12-O13-H35 -180° | 0.83
4: C3-C4-C5-C6 -168°; C4-C5-C6-O7 -172°; C5-C6-O7-H28 -177°; C9-C10-C11-N12 -120°; C11-N12-O13-H35 -180° | 1.10
5: C3-C4-C5-C6 71°; C4-C5-C6-O7 -171°; C5-C6-O7-H28 -59°; C9-C10-C11-N12 4°; C11-N12-O13-H35 179° | 1.39

C[C@@H]1C[C@]2(CCO)CC[C@@H](/C=N/O)C[C@@H]2CO1

1: C3-C4-C5-C6 -45°; C4-C5-C6-O7 -168°; C5-C6-O7-H28 -176°; C9-C10-C11-N12 -114°; C11-N12-O13-H35 180° | 0.00
2: C3-C4-C5-C6 -45°; C4-C5-C6-O7 -168°; C5-C6-O7-H28 -175°; C9-C10-C11-N12 121°; C11-N12-O13-H35 -179° | 0.02
3: C3-C4-C5-C6 -46°; C4-C5-C6-O7 -168°; C5-C6-O7-H28 -60°; C9-C10-C11-N12 121°; C11-N12-O13-H35 -179° | 0.19
4: C3-C4-C5-C6 -177°; C4-C5-C6-O7 75°; C5-C6-O7-H28 176°; C9-C10-C11-N12 -112°; C11-N12-O13-H35 -180° | 0.84
5: C3-C4-C5-C6 -71°; C4-C5-C6-O7 -83°; C5-C6-O7-H28 -177°; C9-C10-C11-N12 122°; C11-N12-O13-H35 -180° | 1.00

O[C@@H]1[C@H]2C=CC=C[C@@H]12

conformer: shape; relative energy (kcal/mol)
1: H9-O1-C2-C3 147°; 0.00
2: H9-O1-C2-C3 38°; 2.54

C#CC[C@@H]1CC[C@H](S(C)(=O)=O)C1=O

conformer: shape | relative energy (kcal/mol)
1: C2-C3-C4-C5 -65°; C6-C7-S8-C9 175° | 0.00
2: C2-C3-C4-C5 -63°; C6-C7-S8-C9 177° | 1.00
3: C2-C3-C4-C5 54°; C6-C7-S8-C9 -177° | 1.34
4: C2-C3-C4-C5 -166°; C6-C7-S8-C9 176° | 2.10
5: C2-C3-C4-C5 -178°; C6-C7-S8-C9 179° | 2.57